## Vibrations (computed, gas phase, harmonic)

### CC(=O)C[P@@](C)c1cccnn1, C8H11N2OP

Harmonic vibrations (cm^-1): 22, 41, 82, 127, 130, 158, 186, 206, 220, 280, 307, 360, 366, 396, 477, 504, 587, 637, 694, 725, 742, 763, 788, 809, 832, 909, 927, 955, 992, 1010, 1016, 1016, 1061, 1102, 1163, 1173, 1174, 1189, 1216, 1299, 1322, 1388, 1395, 1437, 1454, 1468, 1474, 1481, 1486, 1586, 1615, 1763, 3040, 3041, 3042, 3113, 3118, 3120, 3158, 3163, 3190, 3198, 3212
Zero-point energy: 472 kJ/mol
Entropy at 298.15 K (vibrations below 60 cm^-1 counted as 60): 465.9 J/(mol K)
Rotational constants (GHz): 1.153, 0.731, 0.544

### C=C(C)[C@@H]1C(=O)OC[C@@H]1c1ccc(C#N)cc1, C14H13NO2

Harmonic vibrations (cm^-1): 44, 50, 63, 76, 120, 127, 164, 172, 196, 238, 264, 273, 326, 372, 408, 410, 462, 475, 534, 546, 552, 567, 618, 652, 666, 714, 728, 752, 793, 808, 841, 859, 875, 920, 925, 961, 979, 991, 996, 1020, 1041, 1056, 1072, 1081, 1094, 1137, 1166, 1199, 1208, 1226, 1237, 1250, 1269, 1315, 1319, 1336, 1343, 1386, 1400, 1417, 1449, 1455, 1486, 1506, 1530, 1549, 1610, 1661, 1696, 1851, 2282, 3028, 3045, 3060, 3089, 3115, 3135, 3135, 3141, 3187, 3190, 3210, 3211, 3231
Zero-point energy: 628 kJ/mol
Entropy at 298.15 K (vibrations below 60 cm^-1 counted as 60): 513.8 J/(mol K)
Rotational constants (GHz): 0.860, 0.310, 0.281

### C=C(C)[C@@H]1C(=O)OC[C@H]1c1ccc(C#N)cc1, C14H13NO2

Harmonic vibrations (cm^-1): 29, 35, 47, 64, 110, 121, 162, 173, 185, 211, 241, 276, 290, 372, 408, 416, 474, 486, 515, 539, 550, 561, 588, 635, 659, 712, 724, 744, 766, 842, 854, 858, 870, 925, 929, 956, 976, 991, 1012, 1039, 1048, 1066, 1076, 1091, 1112, 1135, 1168, 1201, 1211, 1224, 1233, 1258, 1295, 1313, 1324, 1333, 1349, 1375, 1408, 1419, 1451, 1458, 1491, 1506, 1529, 1550, 1613, 1662, 1704, 1850, 2282, 3033, 3038, 3057, 3066, 3100, 3136, 3138, 3145, 3180, 3185, 3210, 3211, 3236
Zero-point energy: 627 kJ/mol
Entropy at 298.15 K (vibrations below 60 cm^-1 counted as 60): 520.7 J/(mol K)
Rotational constants (GHz): 1.054, 0.247, 0.225

### Cc1ccc(Cl)c2ncnc(CO)c12, C10H9ClN2O

Harmonic vibrations (cm^-1): 33, 68, 100, 173, 186, 231, 253, 257, 319, 321, 347, 380, 454, 473, 519, 523, 531, 569, 629, 658, 694, 710, 822, 838, 848, 864, 964, 977, 978, 1030, 1061, 1062, 1078, 1140, 1162, 1198, 1252, 1278, 1290, 1305, 1330, 1335, 1377, 1423, 1432, 1472, 1484, 1491, 1503, 1512, 1532, 1614, 1615, 1638, 3032, 3059, 3069, 3132, 3137, 3187, 3195, 3214, 3658
Zero-point energy: 461 kJ/mol
Entropy at 298.15 K (vibrations below 60 cm^-1 counted as 60): 450.8 J/(mol K)
Rotational constants (GHz): 1.064, 0.470, 0.327

### CC(=O)c1cc([N+](=O)[O-])ccn1, C7H6N2O3

Harmonic vibrations (cm^-1): 41, 48, 136, 142, 145, 188, 265, 326, 402, 410, 468, 492, 540, 600, 605, 692, 746, 756, 787, 880, 890, 951, 982, 1000, 1010, 1047, 1084, 1116, 1153, 1271, 1292, 1310, 1385, 1397, 1437, 1466, 1474, 1499, 1596, 1622, 1654, 1763, 3059, 3130, 3174, 3194, 3242, 3245
Zero-point energy: 336 kJ/mol
Entropy at 298.15 K (vibrations below 60 cm^-1 counted as 60): 424.2 J/(mol K)
Rotational constants (GHz): 2.004, 0.599, 0.462